Calculated positions (Å), relaxed positions (Å), forces (eV/Å, ±0.009) and work on the way back, half of force times distance (eV), a distorted molecule. Atoms in the order of the SMILES, hydrogens last

**C[S@](=O)CS(=O)(=O)O**

C1: at (0.403, -2.012, 0.361); relaxed (0.309, -1.889, 0.478); force (-4.073, 1.197, 9.433); work (0.817)
S2: at (-1.248, -0.689, 0.542); relaxed (-1.092, -0.783, 0.570); force (4.039, -2.837, 6.620); work (0.541)
O3: at (-1.694, -0.832, -0.779); relaxed (-1.676, -0.713, -0.809); force (-1.846, 1.670, -6.648); work (0.182)
C4: at (-0.234, 0.803, 0.946); relaxed (-0.220, 0.793, 0.833); force (-4.083, -1.231, -9.139); work (0.494)
S5: at (0.542, 1.514, -0.759); relaxed (0.587, 1.431, -0.628); force (-2.025, -25.565, -1.579); work (0.912)
O6: at (0.852, 2.575, -0.247); relaxed (0.989, 2.762, -0.359); force (8.592, 25.354, 9.475); work (2.429)
O7: at (1.463, 0.468, -1.143); relaxed (1.542, 0.457, -1.042); force (-0.756, 1.426, -0.814); work (-0.079)
O8: at (-0.616, 1.629, -1.569); relaxed (-0.607, 1.490, -1.616); force (-5.230, -3.462, -4.338); work (0.319)
H9: at (0.676, -2.089, 1.524); relaxed (0.815, -1.886, 1.443); force (0.431, 0.814, -2.556); work (0.216)
H10: at (0.933, -1.525, -0.265); relaxed (0.974, -1.577, -0.322); force (3.971, 2.891, -4.072); work (0.122)
H11: at (0.068, -2.950, 0.259); relaxed (-0.114, -2.872, 0.284); force (-1.681, -3.057, -1.583); work (0.014)
H12: at (0.459, 0.602, 1.544); relaxed (0.531, 0.663, 1.611); force (5.847, -1.909, 4.846); work (0.315)
H13: at (-0.873, 1.516, 1.259); relaxed (-0.966, 1.522, 1.142); force (-2.148, 2.443, 1.094); work (0.043)
H14: at (-0.839, 0.539, -1.572); relaxed (-1.071, 0.602, -1.583); force (-1.037, 2.267, -0.739); work (0.196)

Sum of the work: 6.521 eV. Energy above the relaxed shape: 6.695 eV